Effects of one substituent, computed (gas phase, 298.15 K, machine-learned potential, ±0.6 kcal/mol)

Deprotonation enthalpy

substituent: molecule, product, deprotonation enthalpy (kcal/mol)
carbamoyl: CSC(N)C(=O)NCC(N)=O, CSC(N)C(=O)N[CH-]C(N)=O, 361.4
carboxy: CSC(N)C(=O)NCC(=O)O, CSC(N)C(=O)N[CH-]C(=O)O, 354.6
cyano: CSC(N)C(=O)NCC#N, CSC(N)C(=O)N[CH-]C#N, 358.8
methylsulfonyl: CSC(N)C(=O)NCS(C)(=O)=O, CSC(N)C(=O)N[CH-]S(C)(=O)=O, 359.9
nitro: CSC(N)C(=O)NC[N+](=O)[O-], CSC(N)C(=O)N[CH-][N+](=O)[O-], 342.9
methoxycarbonyl: COC(=O)CNC(=O)C(N)SC, COC(=O)[CH-]NC(=O)C(N)SC, 356.3
acetyl: CSC(N)C(=O)NCC(C)=O, CSC(N)C(=O)N[CH-]C(C)=O, 349.1
formyl: CSC(N)C(=O)NCC=O, CSC(N)C(=O)N[CH-]C=O, 347.3

Proton affinity

substituent: molecule, product, proton affinity (kcal/mol)
tert-butyl: CC(C)(C)c1nccc(C(F)(F)F)n1, CC(C)(C)c1nccc(C(F)(F)F)[nH+]1, 212.4
bromo: FC(F)(F)c1ccnc(Br)n1, FC(F)(F)c1ccnc(Br)[nH+]1, 199.7
ethynyl: C#Cc1nccc(C(F)(F)F)n1, C#Cc1nccc(C(F)(F)F)[nH+]1, 204.6
formyl: O=Cc1nccc(C(F)(F)F)n1, O=Cc1nccc(C(F)(F)F)[nH+]1, 203.2
2-thienyl: FC(F)(F)c1ccnc(-c2cccs2)n1, FC(F)(F)c1ccnc(-c2cccs2)[nH+]1, 210.9
ethyl: CCc1nccc(C(F)(F)F)n1, CCc1nccc(C(F)(F)F)[nH+]1, 209.1
methyl: Cc1nccc(C(F)(F)F)n1, Cc1nccc(C(F)(F)F)[nH+]1, 207.5
hydroxymethyl: OCc1nccc(C(F)(F)F)n1, OCc1nccc(C(F)(F)F)[nH+]1, 210.9
trifluoromethoxy: FC(F)(F)Oc1nccc(C(F)(F)F)n1, FC(F)(F)Oc1nccc(C(F)(F)F)[nH+]1, 197.6
H: FC(F)(F)c1ccncn1, FC(F)(F)c1ccnc[nH+]1, 201.9